Conformers, computed (gas phase, atoms numbered as in the SMILES, hydrogens last, ±0.4 kJ/mol):

C=CC/C=C/[C@@H]1C[C@H]1C(F)F:

conformer	shape	ΔE (kJ/mol)
1	C1-C2-C3-C4 -117°; C2-C3-C4-C5 -117°; C4-C5-C6-C7 -22°; C7-C8-C9-F10 153°	0.0
2	C1-C2-C3-C4 117°; C2-C3-C4-C5 118°; C4-C5-C6-C7 -22°; C7-C8-C9-F10 35°	0.3
3	C1-C2-C3-C4 118°; C2-C3-C4-C5 118°; C4-C5-C6-C7 32°; C7-C8-C9-F10 35°	3.9
4	C1-C2-C3-C4 -10°; C2-C3-C4-C5 117°; C4-C5-C6-C7 35°; C7-C8-C9-F10 35°	4.5
5	C1-C2-C3-C4 117°; C2-C3-C4-C5 -10°; C4-C5-C6-C7 38°; C7-C8-C9-F10 156°	5.8

C=CC/C=C\[C@@H]1C[C@H]1C(F)F:

conformer	shape	ΔE (kJ/mol)
1	C1-C2-C3-C4 -9°; C2-C3-C4-C5 106°; C4-C5-C6-C7 -151°; C7-C8-C9-F10 152°	0.0
2	C1-C2-C3-C4 -7°; C2-C3-C4-C5 89°; C4-C5-C6-C7 -151°; C7-C8-C9-F10 -87°	0.2
3	C1-C2-C3-C4 9°; C2-C3-C4-C5 -108°; C4-C5-C6-C7 119°; C7-C8-C9-F10 153°	0.7
4	C1-C2-C3-C4 -10°; C2-C3-C4-C5 110°; C4-C5-C6-C7 -47°; C7-C8-C9-F10 35°	3.1
5	C1-C2-C3-C4 115°; C2-C3-C4-C5 118°; C4-C5-C6-C7 148°; C7-C8-C9-F10 152°	5.4

C=CC/C=C/[C@@H]1C[C@@H]1C1CC1:

conformer	shape	ΔE (kJ/mol)
1	C1-C2-C3-C4 -117°; C2-C3-C4-C5 13°; C4-C5-C6-C7 -145°; C7-C8-C9-C10 70°	0.0
2	C1-C2-C3-C4 7°; C2-C3-C4-C5 -118°; C4-C5-C6-C7 -24°; C7-C8-C9-C10 179°	3.2
3	C1-C2-C3-C4 -117°; C2-C3-C4-C5 -114°; C4-C5-C6-C7 -27°; C7-C8-C9-C10 66°	3.3
4	C1-C2-C3-C4 -7°; C2-C3-C4-C5 122°; C4-C5-C6-C7 124°; C7-C8-C9-C10 113°	6.8
5	C1-C2-C3-C4 117°; C2-C3-C4-C5 116°; C4-C5-C6-C7 119°; C7-C8-C9-C10 -179°	7.3

C=CC/C=C/[C@@H]1C[C@H]1C1CC1:

conformer	shape	ΔE (kJ/mol)
1	C1-C2-C3-C4 117°; C2-C3-C4-C5 118°; C4-C5-C6-C7 -19°; C7-C8-C9-C10 16°	0.0
2	C1-C2-C3-C4 10°; C2-C3-C4-C5 -115°; C4-C5-C6-C7 -18°; C7-C8-C9-C10 -57°	0.2
3	C1-C2-C3-C4 118°; C2-C3-C4-C5 118°; C4-C5-C6-C7 96°; C7-C8-C9-C10 57°	1.2
4	C1-C2-C3-C4 -117°; C2-C3-C4-C5 11°; C4-C5-C6-C7 -18°; C7-C8-C9-C10 15°	1.4
5	C1-C2-C3-C4 -9°; C2-C3-C4-C5 115°; C4-C5-C6-C7 97°; C7-C8-C9-C10 56°	1.6

C=CC/C=C\[C@@H]1C[C@H]1CCO:

conformer	shape	ΔE (kJ/mol)
1	C1-C2-C3-C4 122°; C2-C3-C4-C5 -86°; C4-C5-C6-C7 -149°; C7-C8-C9-C10 151°; C8-C9-C10-O11 64°	0.0
2	C1-C2-C3-C4 -116°; C2-C3-C4-C5 -101°; C4-C5-C6-C7 -151°; C7-C8-C9-C10 151°; C8-C9-C10-O11 177°	2.2
3	C1-C2-C3-C4 -12°; C2-C3-C4-C5 111°; C4-C5-C6-C7 -47°; C7-C8-C9-C10 151°; C8-C9-C10-O11 63°	5.9
4	C1-C2-C3-C4 118°; C2-C3-C4-C5 117°; C4-C5-C6-C7 145°; C7-C8-C9-C10 -87°; C8-C9-C10-O11 63°	6.0
5	C1-C2-C3-C4 118°; C2-C3-C4-C5 117°; C4-C5-C6-C7 -72°; C7-C8-C9-C10 152°; C8-C9-C10-O11 63°	8.2

C=CC/C=C/[C@@H]1C[C@H]1CCl:

conformer	shape	ΔE (kJ/mol)
1	C1-C2-C3-C4 -117°; C2-C3-C4-C5 -119°; C4-C5-C6-C7 98°; C7-C8-C9-Cl10 152°	0.0
2	C1-C2-C3-C4 -10°; C2-C3-C4-C5 117°; C4-C5-C6-C7 99°; C7-C8-C9-Cl10 153°	0.1
3	C1-C2-C3-C4 -10°; C2-C3-C4-C5 117°; C4-C5-C6-C7 33°; C7-C8-C9-Cl10 -81°	3.0
4	C1-C2-C3-C4 116°; C2-C3-C4-C5 -10°; C4-C5-C6-C7 35°; C7-C8-C9-Cl10 -82°	3.8
5	C1-C2-C3-C4 -116°; C2-C3-C4-C5 14°; C4-C5-C6-C7 29°; C7-C8-C9-Cl10 151°	4.0